## Bonds broken and formed (computed, isolated molecules, 298.15 K, bond dissociation enthalpies in kcal/mol, ±0.5 kcal/mol)

CC(=S)OCc1ccccc1 + [H][H] -> c1ccccc1 + COC(C)=S
Broken: C-C in CC(=S)OCc1ccccc1 101.5, H-H in [H][H] 104.1
Formed: C-H in c1ccccc1 112.6, C-H in COC(C)=S 99.4
ΔH = 205.6 - 212.0 = -6.4 kcal/mol